Tautomeric equilibria (computed, gas phase, 298.15 K, ±0.5 kcal/mol)

| tautomer A | tautomer B | ΔH (A to B) (kcal/mol) | ΔG (A to B) (kcal/mol) | B at equilibrium (%) |
| --- | --- | --- | --- | --- |
| C=CC(C#CC)OCCC=O | C=CC(C#CC)OCC=CO | 5.4 | 6.5 | <1 |